Geometry, computed (gas phase, Å, at the energy minimum):

27
C9H15NO2
C 1.436 -0.590 -1.784
H -3.383 -0.880 2.837
N 3.564 -0.112 1.131
C -1.191 -0.495 1.487
H 1.339 -0.351 -2.843
C 2.447 0.071 0.889
H 0.186 -1.735 0.423
H 0.671 -1.268 2.035
O -2.028 -1.537 1.406
H -1.070 1.518 -0.677
H 0.907 -1.527 -1.612
H -3.814 -0.508 1.161
H 1.487 2.076 -2.346
C -0.620 0.728 -1.278
C -3.372 -1.253 1.817
C 1.030 0.280 0.570
O -1.523 0.604 1.851
H -0.727 0.991 -2.330
H 1.201 2.683 -0.713
C 1.601 1.846 -1.286
H 2.667 1.761 -1.072
H -1.184 -0.192 -1.115
H 0.709 1.174 1.110
C 0.861 0.553 -0.950
H 2.493 -0.747 -1.569
C 0.214 -0.898 1.116
H -3.903 -2.194 1.743

Structure: COC(=O)C[C@@H](C#N)C(C)(C)C

22
C7H11NO3
C -1.006 2.778 0.489
C -0.291 1.498 0.468
C -0.433 0.826 1.841
H 0.193 -0.859 2.988
H 0.949 -2.819 -1.720
H -1.753 0.150 -0.423
H 1.949 -0.228 0.914
O 1.751 -0.263 1.856
H -1.055 1.288 -1.549
C 0.361 -0.463 1.987
H -1.491 0.624 2.027
H 0.005 -1.222 1.283
O 1.355 -0.358 -0.965
N -1.595 3.773 0.509
H 1.204 -1.786 -3.138
H 0.762 1.719 0.284
O -0.428 -1.282 -1.954
C 0.455 -2.267 -2.515
C 0.166 -0.369 -1.188
H -0.178 -2.919 -3.103
H -0.095 1.528 2.604
C -0.824 0.652 -0.693

Structure: COC(=O)C[C@@H](C#N)CCO